## Reaction thermochemistry, calculated (isolated molecules, 298.15 K, from a machine-learned potential, ±0.03 eV)

| reaction | type | heat of reaction (eV) |
| --- | --- | --- |
| C=CCC(C)C(=O)N=[N+]=[N-] + [H][H] → C=CCC(C)C(N)=O + N#N | reduction of the azide with hydrogen | -3.599 |
| C=CCC(C)C(=O)N=[N+]=[N-] + Cl → CC(CCCCl)C(=O)N=[N+]=[N-] | addition of hydrogen chloride to the C=C bond | -0.653 |
| C=CCC(C)C(=O)N=[N+]=[N-] + C=CC=C → CC(CC1CC=CCC1)C(=O)N=[N+]=[N-] | Diels-Alder reaction with 1,3-butadiene | -1.722 |
| C=CCC(C)C(=O)N=[N+]=[N-] + [H][H] → CCCC(C)C(=O)N=[N+]=[N-] | hydrogenation of the C=C bond | -1.315 |
| C=CCC(C)C(=O)N=[N+]=[N-] + Br → CC(CCCBr)C(=O)N=[N+]=[N-] | addition of hydrogen bromide to the C=C bond | -0.727 |
| C=CCC(C)C(=O)N=[N+]=[N-] → C=CCC(C)N=C=O + N#N | rearrangement of the acyl azide to the isocyanate | -2.449 |
| C=CCC(C)C(=O)N=[N+]=[N-] + C → C=CCC(C)C + [N-]=[N+]=NC=O | exchange of groups with methane | 0.433 |
| C=CCC(C)C(=O)N=[N+]=[N-] + ClCl → C=CCC(CCl)C(=O)N=[N+]=[N-] + Cl | chlorination of a saturated carbon | -1.210 |
| CSC1CCCC(O)C1 + ClCl → CSC1CCCC(O)(Cl)C1 + Cl | chlorination of a saturated carbon | -1.568 |
| CSC1CCCC(O)C1 → CSC1CC=CCC1 + O | loss of water | 0.453 |
| CSC1CCCC(O)C1 → CSC1C=CCCC1 + O | loss of water | 0.453 |
| CSC1CCCC(O)C1 + OO → CS(=O)C1CCCC(O)C1 + O | oxidation of the sulfur atom with hydrogen peroxide | -2.342 |
| CSC1CCCC(O)C1 + ClCl → CSC1CCC(Cl)C(O)C1 + Cl | chlorination of a saturated carbon | -1.426 |
| CSC1CCCC(O)C1 → CSC1CCCC(=O)C1 + [H][H] | loss of hydrogen from the alcohol | 0.658 |
| CNCC1CC1 + ClCl → CNC(Cl)C1CC1 + Cl | chlorination of a saturated carbon | -1.581 |
| CNCC1CC1 + C → CC1CC1 + CNC | exchange of groups with methane | 0.218 |
| CNCC1CC1 + ClCl → CNCC1CC1Cl + Cl | chlorination of a saturated carbon | -1.213 |
| CNCC1CC1 + [H][H] → CNCC(C)C | opening of the three-membered ring with hydrogen | -1.618 |
| CNCC1CC1 + [H][H] → CCCCNC | opening of the three-membered ring with hydrogen | -1.542 |
| CC(C)CC#CCC#N + ClCl → CC(CCl)CC#CCC#N + Cl | chlorination of a saturated carbon | -1.260 |
| CC(C)CC#CCC#N + C → C#CCC#N + CCC(C)C | exchange of groups with methane | 0.371 |
| CC(C)CC#CCC#N + [H][H] → CC(C)CC=CCC#N | hydrogenation of the C#C bond to C=C | -1.817 |
| CC(C)CC#CCC#N + ClCl → CC(C)(Cl)CC#CCC#N + Cl | chlorination of a saturated carbon | -1.423 |
| CC(C)CC#CCC#N + O → CC(C)CC#CCC(N)=O | addition of water to the C≡N bond | -0.936 |